Bond strengths, computed (gas phase, 298.15 K, ±3 kJ/mol):

**C=COC(C=CCCO)c1ccc(F)cc1**

bond	radicals formed	bond dissociation enthalpy (kJ/mol)
C-F	C=COC(C=CCCO)c1cc[c]cc1 + fluorine atom ([F])	529.5
C-H	C=COC(C=CCCO)c1c[c]c(F)cc1 + hydrogen atom ([H])	482.2
C-H	C=COC(C=CCCO)c1[c]cc(F)cc1 + hydrogen atom ([H])	473.1
C-H	[CH]=COC(C=CCCO)c1ccc(F)cc1 + hydrogen atom ([H])	470.8
C-H	C=[C]OC(C=CCCO)c1ccc(F)cc1 + hydrogen atom ([H])	461.1
C-H	C=COC([C]=CCCO)c1ccc(F)cc1 + hydrogen atom ([H])	460.7
C-H	C=COC(C=[C]CCO)c1ccc(F)cc1 + hydrogen atom ([H])	452.7
O-H	C=COC(C=CCC[O])c1ccc(F)cc1 + hydrogen atom ([H])	446.6
C-C	[CH]=CC(OC=C)c1ccc(F)cc1 + [CH2]CO	431.6
C-O	vinyl radical ([CH]=C) + [O]C(C=CCCO)c1ccc(F)cc1	422.9
C-O	[CH2]CC=CC(OC=C)c1ccc(F)cc1 + hydroxyl radical ([OH])	400.5
C-H	C=COC(C=CC[CH]O)c1ccc(F)cc1 + hydrogen atom ([H])	395.9
C-H	C=COC(C=C[CH]CO)c1ccc(F)cc1 + hydrogen atom ([H])	373.9
C-C	C=CO[CH]C=CCCO + Fc1cc[c]cc1	371.4
C-C	C=CO[CH]c1ccc(F)cc1 + [CH]=CCCO	368.6
C-H	C=CO[C](C=CCCO)c1ccc(F)cc1 + hydrogen atom ([H])	337.9
C-C	[CH2]C=CC(OC=C)c1ccc(F)cc1 + [CH2]O	308.2
C-O	C=C[O] + OCCC=C[CH]c1ccc(F)cc1	199.7

**C=COC(C=CCCl)c1ccc(C)cc1**

bond	radicals formed	bond dissociation enthalpy (kJ/mol)
C-H	[CH]=COC(C=CCCl)c1ccc(C)cc1 + hydrogen atom ([H])	471.2
C-H	C=COC(C=CCCl)c1c[c]c(C)cc1 + hydrogen atom ([H])	470.9
C-H	C=COC(C=CCCl)c1[c]cc(C)cc1 + hydrogen atom ([H])	470.8
C-H	C=COC(C=[C]CCl)c1ccc(C)cc1 + hydrogen atom ([H])	460.8
C-H	C=COC([C]=CCCl)c1ccc(C)cc1 + hydrogen atom ([H])	460.3
C-H	C=[C]OC(C=CCCl)c1ccc(C)cc1 + hydrogen atom ([H])	458.6
C-C	C=COC(C=CCCl)c1cc[c]cc1 + methyl radical ([CH3])	433.1
C-O	vinyl radical ([CH]=C) + Cc1ccc(C([O])C=CCCl)cc1	425.8
C-C	[CH]=CC(OC=C)c1ccc(C)cc1 + [CH2]Cl	418.3
C-H	[CH2]c1ccc(C(C=CCCl)OC=C)cc1 + hydrogen atom ([H])	374.5
C-C	C=CO[CH]c1ccc(C)cc1 + [CH]=CCCl	368.0
C-C	C=CO[CH]C=CCCl + Cc1cc[c]cc1	359.3
C-H	C=COC(C=C[CH]Cl)c1ccc(C)cc1 + hydrogen atom ([H])	353.0
C-H	C=CO[C](C=CCCl)c1ccc(C)cc1 + hydrogen atom ([H])	334.0
C-Cl	[CH2]C=CC(OC=C)c1ccc(C)cc1 + chlorine atom ([Cl])	292.0
C-O	C=C[O] + Cc1ccc([CH]C=CCCl)cc1	194.6

**C=COC(C=CCCl)c1ccc(F)cc1**

bond	radicals formed	bond dissociation enthalpy (kJ/mol)
C-F	C=COC(C=CCCl)c1cc[c]cc1 + fluorine atom ([F])	530.3
C-H	C=COC(C=CCCl)c1c[c]c(F)cc1 + hydrogen atom ([H])	481.7
C-H	C=COC(C=CCCl)c1[c]cc(F)cc1 + hydrogen atom ([H])	474.0
C-H	[CH]=COC(C=CCCl)c1ccc(F)cc1 + hydrogen atom ([H])	473.7
C-H	C=COC([C]=CCCl)c1ccc(F)cc1 + hydrogen atom ([H])	461.7
C-H	C=[C]OC(C=CCCl)c1ccc(F)cc1 + hydrogen atom ([H])	459.9
C-H	C=COC(C=[C]CCl)c1ccc(F)cc1 + hydrogen atom ([H])	458.8
C-O	vinyl radical ([CH]=C) + [O]C(C=CCCl)c1ccc(F)cc1	425.5
C-C	[CH]=CC(OC=C)c1ccc(F)cc1 + [CH2]Cl	418.5
C-C	C=CO[CH]c1ccc(F)cc1 + [CH]=CCCl	369.1
C-C	C=CO[CH]C=CCCl + Fc1cc[c]cc1	361.2
C-H	C=COC(C=C[CH]Cl)c1ccc(F)cc1 + hydrogen atom ([H])	353.5
C-H	C=CO[C](C=CCCl)c1ccc(F)cc1 + hydrogen atom ([H])	333.7
C-Cl	[CH2]C=CC(OC=C)c1ccc(F)cc1 + chlorine atom ([Cl])	292.4
C-O	C=C[O] + Fc1ccc([CH]C=CCCl)cc1	196.0

**C=COC(C=CCN)c1ccc(N)cc1**

bond	radicals formed	bond dissociation enthalpy (kJ/mol)
C-H	C=COC(C=CCN)c1c[c]c(N)cc1 + hydrogen atom ([H])	473.2
C-H	C=COC(C=CCN)c1[c]cc(N)cc1 + hydrogen atom ([H])	471.6
C-H	[CH]=COC(C=CCN)c1ccc(N)cc1 + hydrogen atom ([H])	470.8
C-H	C=[C]OC(C=CCN)c1ccc(N)cc1 + hydrogen atom ([H])	458.5
C-H	C=COC([C]=CCN)c1ccc(N)cc1 + hydrogen atom ([H])	458.2
C-H	C=COC(C=[C]CN)c1ccc(N)cc1 + hydrogen atom ([H])	455.6
C-N	C=COC(C=CCN)c1cc[c]cc1 + amino radical ([NH2])	436.2
C-O	vinyl radical ([CH]=C) + NCC=CC([O])c1ccc(N)cc1	422.2
N-H	C=COC(C=CC[NH])c1ccc(N)cc1 + hydrogen atom ([H])	421.1
C-C	[CH]=CC(OC=C)c1ccc(N)cc1 + [CH2]N	395.8
N-H	C=COC(C=CCN)c1ccc([NH])cc1 + hydrogen atom ([H])	379.4
C-C	C=CO[CH]C=CCN + Nc1cc[c]cc1	367.2
C-C	C=CO[CH]c1ccc(N)cc1 + [CH]=CCN	366.2
C-H	C=COC(C=C[CH]N)c1ccc(N)cc1 + hydrogen atom ([H])	328.7
C-H	C=CO[C](C=CCN)c1ccc(N)cc1 + hydrogen atom ([H])	322.2
C-N	[CH2]C=CC(OC=C)c1ccc(N)cc1 + amino radical ([NH2])	298.7
C-O	C=C[O] + NCC=C[CH]c1ccc(N)cc1	196.6

**C=COC(C=CCO)c1ccco1**

bond	radicals formed	bond dissociation enthalpy (kJ/mol)
C-H	C=COC(C=CCO)c1[c]cco1 + hydrogen atom ([H])	501.6
C-H	C=COC(C=CCO)c1c[c]co1 + hydrogen atom ([H])	501.6
C-H	C=COC(C=CCO)c1cc[c]o1 + hydrogen atom ([H])	499.5
C-H	[CH]=COC(C=CCO)c1ccco1 + hydrogen atom ([H])	467.6
C-H	C=COC([C]=CCO)c1ccco1 + hydrogen atom ([H])	458.1
C-H	C=[C]OC(C=CCO)c1ccco1 + hydrogen atom ([H])	453.8
C-H	C=COC(C=[C]CO)c1ccco1 + hydrogen atom ([H])	450.8
O-H	C=COC(C=CC[O])c1ccco1 + hydrogen atom ([H])	440.1
C-O	vinyl radical ([CH]=C) + [O]C(C=CCO)c1ccco1	421.6
C-C	[CH]=CC(OC=C)c1ccco1 + [CH2]O	409.9
C-C	C=CO[CH]C=CCO + [c]1ccco1	387.9
C-C	C=CO[CH]c1ccco1 + [CH]=CCO	356.4
C-H	C=COC(C=C[CH]O)c1ccco1 + hydrogen atom ([H])	334.1
C-O	[CH2]C=CC(OC=C)c1ccco1 + hydroxyl radical ([OH])	330.6
C-H	C=CO[C](C=CCO)c1ccco1 + hydrogen atom ([H])	307.9
C-O	C=C[O] + OCC=C[CH]c1ccco1	166.6

**C=COC(C=CCOC)c1ccc(Cl)cc1**

bond	radicals formed	bond dissociation enthalpy (kJ/mol)
C-H	C=COC(C=CCOC)c1c[c]c(Cl)cc1 + hydrogen atom ([H])	478.7
C-H	C=COC(C=CCOC)c1[c]cc(Cl)cc1 + hydrogen atom ([H])	472.6
C-H	[CH]=COC(C=CCOC)c1ccc(Cl)cc1 + hydrogen atom ([H])	471.3
C-H	C=COC([C]=CCOC)c1ccc(Cl)cc1 + hydrogen atom ([H])	461.8
C-H	C=[C]OC(C=CCOC)c1ccc(Cl)cc1 + hydrogen atom ([H])	460.3
C-H	C=COC(C=[C]COC)c1ccc(Cl)cc1 + hydrogen atom ([H])	459.1
C-O	vinyl radical ([CH]=C) + COCC=CC([O])c1ccc(Cl)cc1	424.6
C-C	[CH]=CC(OC=C)c1ccc(Cl)cc1 + [CH2]OC	410.3
C-Cl	C=COC(C=CCOC)c1cc[c]cc1 + chlorine atom ([Cl])	406.4
C-H	[CH2]OCC=CC(OC=C)c1ccc(Cl)cc1 + hydrogen atom ([H])	403.4
C-C	C=CO[CH]c1ccc(Cl)cc1 + [CH]=CCOC	365.7
C-C	C=CO[CH]C=CCOC + Clc1cc[c]cc1	365.0
C-O	C=COC(C=CC[O])c1ccc(Cl)cc1 + methyl radical ([CH3])	350.6
C-H	C=COC(C=C[CH]OC)c1ccc(Cl)cc1 + hydrogen atom ([H])	337.4
C-H	C=CO[C](C=CCOC)c1ccc(Cl)cc1 + hydrogen atom ([H])	336.3
C-O	[CH2]C=CC(OC=C)c1ccc(Cl)cc1 + methoxy radical (C[O])	296.6
C-O	C=C[O] + COCC=C[CH]c1ccc(Cl)cc1	198.0

**C=COC(C=CF)CCl**

bond	radicals formed	bond dissociation enthalpy (kJ/mol)
C-F	[CH]=CC(CCl)OC=C + fluorine atom ([F])	521.8
C-H	C=COC([C]=CF)CCl + hydrogen atom ([H])	476.7
C-H	C=COC(C=[C]F)CCl + hydrogen atom ([H])	473.8
C-H	[CH]=COC(C=CF)CCl + hydrogen atom ([H])	473.5
C-H	C=[C]OC(C=CF)CCl + hydrogen atom ([H])	458.8
C-O	vinyl radical ([CH]=C) + [O]C(C=CF)CCl	429.8
C-C	C=CO[CH]CCl + [CH]=CF	416.2
C-H	C=COC([CH]Cl)C=CF + hydrogen atom ([H])	414.0
C-H	C=CO[C](C=CF)CCl + hydrogen atom ([H])	356.4
C-Cl	[CH2]C(C=CF)OC=C + chlorine atom ([Cl])	354.4
C-C	C=CO[CH]C=CF + [CH2]Cl	303.5
C-O	C=C[O] + FC=C[CH]CCl	217.7

**C=COC(C=CF)Oc1ccccc1**

bond	radicals formed	bond dissociation enthalpy (kJ/mol)
C-F	[CH]=CC(OC=C)Oc1ccccc1 + fluorine atom ([F])	519.2
C-H	C=COC([C]=CF)Oc1ccccc1 + hydrogen atom ([H])	479.2
C-H	C=COC(C=CF)Oc1cc[c]cc1 + hydrogen atom ([H])	476.4
C-H	C=COC(C=[C]F)Oc1ccccc1 + hydrogen atom ([H])	475.5
C-H	C=COC(C=CF)Oc1[c]cccc1 + hydrogen atom ([H])	473.7
C-H	[CH]=COC(C=CF)Oc1ccccc1 + hydrogen atom ([H])	473.3
C-H	C=COC(C=CF)Oc1c[c]ccc1 + hydrogen atom ([H])	472.4
C-H	C=[C]OC(C=CF)Oc1ccccc1 + hydrogen atom ([H])	460.0
C-C	C=CO[CH]Oc1ccccc1 + [CH]=CF	430.4
C-O	C=COC([O])C=CF + phenyl radical ([c]1ccccc1)	425.2
C-O	vinyl radical ([CH]=C) + [O]C(C=CF)Oc1ccccc1	420.5
C-H	C=CO[C](C=CF)Oc1ccccc1 + hydrogen atom ([H])	360.9
C-O	C=CO[CH]C=CF + phenoxy radical ([O]c1ccccc1)	231.3
C-O	C=C[O] + FC=C[CH]Oc1ccccc1	222.8